# Enthalpies of homolysis, computed (gas phase, 298.15 K, some bonds left out, from a machine-learned potential, ±0.6 kcal/mol)

## CS(=O)(=O)CC(=O)OO[N+](=O)[O-]

bond: radicals formed | enthalpy of homolysis (kcal/mol)
N-O: CS(=O)(=O)CC(=O)O[O] + O=[N+][O-] | 29.7
O-O: CS(=O)(=O)CC([O])=O + [O][N+](=O)[O-] | 30.9
C-S: C[S](=O)=O + [CH2]C(=O)OO[N+](=O)[O-] | 63.7
C-S: [CH3] (methyl radical) + O=C(C[S](=O)=O)OO[N+](=O)[O-] | 74.8
C-H: CS(=O)(=O)[CH]C(=O)OO[N+](=O)[O-] + [H] (hydrogen atom) | 100.3
C-H: [CH2]S(=O)(=O)CC(=O)OO[N+](=O)[O-] + [H] (hydrogen atom) | 104.9

## O=C(CCO)OC(=O)Cc1ccco1

C-C: O=[C]OC(=O)CCO + [CH2]c1ccco1 | 73.3
C-H: O=C([CH]c1ccco1)OC(=O)CCO + [H] (hydrogen atom) | 79.2
C-C: [CH2]C(=O)OC(=O)Cc1ccco1 + [CH2]O | 85.1
C-O: O=[C]CCO + [O]C(=O)Cc1ccco1 | 90.4
C-O: [O]C(=O)CCO + O=[C]Cc1ccco1 | 91.3
C-C: O=[C]OC(=O)Cc1ccco1 + [CH2]CO | 92.3
C-O: [CH2]CC(=O)OC(=O)Cc1ccco1 + [OH] (hydroxyl radical) | 95.1
C-H: O=C([CH]CO)OC(=O)Cc1ccco1 + [H] (hydrogen atom) | 95.3
C-H: O=C(C[CH]O)OC(=O)Cc1ccco1 + [H] (hydrogen atom) | 95.5
O-H: [O]CCC(=O)OC(=O)Cc1ccco1 + [H] (hydrogen atom) | 105.3
C-C: [CH2]C(=O)OC(=O)CCO + [c]1ccco1 | 107.7
C-H: O=C(CCO)OC(=O)Cc1cc[c]o1 + [H] (hydrogen atom) | 118.2
C-H: O=C(CCO)OC(=O)Cc1c[c]co1 + [H] (hydrogen atom) | 120.2
C-H: O=C(CCO)OC(=O)Cc1[c]cco1 + [H] (hydrogen atom) | 120.3